Isomers, computed (gas phase, 298.15 K)

C13H25NSSi (±0.7 kcal/mol)

{"isomer": "C[Si](C)(C)[C@@H]1CS[C@@]23CCC[C@@H]2CNC[C@@H]13", "enthalpy_above_the_lowest_of_these_kcal_per_mol": 0.0}
{"isomer": "C[C@@]1([Si](C)(C)C)CN[C@]23SCC[C@@H]2CC[C@@H]31", "enthalpy_above_the_lowest_of_these_kcal_per_mol": 6.6}

C7H16N2S2 (±0.2 kcal/mol)

{"isomer": "NNC[C@@H]1CCCCS[C@@H]1S", "enthalpy_above_the_lowest_of_these_kcal_per_mol": 0.0}
{"isomer": "NNC[C@@H]1CCCCS[C@H]1S", "enthalpy_above_the_lowest_of_these_kcal_per_mol": 0.4}